Conformers, calculated (gas phase, atoms numbered as in the SMILES, hydrogens last, ±0.004 eV)

**C[S@@](=O)C[C@@H](CO)c1ccncc1**

{"conformer": "1", "shape": "C1-S2-C4-C5 176°; S2-C4-C5-C6 54°; C4-C5-C6-O7 44°; C5-C6-O7-H22 -84°; C4-C5-C8-C9 102°; hydrogen bond O7-H···O3 1.91 Å", "energy_above_the_lowest_ev": 0.000}
{"conformer": "2", "shape": "C1-S2-C4-C5 175°; S2-C4-C5-C6 64°; C4-C5-C6-O7 -75°; C5-C6-O7-H22 77°; C4-C5-C8-C9 119°; hydrogen bond O7-H···O3 1.84 Å", "energy_above_the_lowest_ev": 0.047}
{"conformer": "3", "shape": "C1-S2-C4-C5 -52°; S2-C4-C5-C6 -55°; C4-C5-C6-O7 71°; C5-C6-O7-H22 -75°; C4-C5-C8-C9 57°; hydrogen bond O7-H···O3 1.75 Å", "energy_above_the_lowest_ev": 0.075}
{"conformer": "4", "shape": "C1-S2-C4-C5 -168°; S2-C4-C5-C6 168°; C4-C5-C6-O7 -58°; C5-C6-O7-H22 -66°; C4-C5-C8-C9 -67°", "energy_above_the_lowest_ev": 0.144}
{"conformer": "5", "shape": "C1-S2-C4-C5 -54°; S2-C4-C5-C6 -47°; C4-C5-C6-O7 -48°; C5-C6-O7-H22 87°; C4-C5-C8-C9 54°; hydrogen bond O7-H···O3 1.90 Å", "energy_above_the_lowest_ev": 0.146}

**C[S@@](=O)C[C@H](CO)c1ccncc1**

{"conformer": "1", "shape": "C1-S2-C4-C5 177°; S2-C4-C5-C6 51°; C4-C5-C6-O7 48°; C5-C6-O7-H22 -84°; C4-C5-C8-C9 75°; hydrogen bond O7-H···O3 1.92 Å", "energy_above_the_lowest_ev": 0.000}
{"conformer": "2", "shape": "C1-S2-C4-C5 -51°; S2-C4-C5-C6 -53°; C4-C5-C6-O7 -42°; C5-C6-O7-H22 84°; C4-C5-C8-C9 75°; hydrogen bond O7-H···O3 1.90 Å", "energy_above_the_lowest_ev": 0.005}
{"conformer": "3", "shape": "C1-S2-C4-C5 172°; S2-C4-C5-C6 65°; C4-C5-C6-O7 -68°; C5-C6-O7-H22 71°; C4-C5-C8-C9 -80°; hydrogen bond O7-H···O3 1.82 Å", "energy_above_the_lowest_ev": 0.047}
{"conformer": "4", "shape": "C1-S2-C4-C5 -171°; S2-C4-C5-C6 -61°; C4-C5-C6-O7 -51°; C5-C6-O7-H22 178°; C4-C5-C8-C9 -111°", "energy_above_the_lowest_ev": 0.114}
{"conformer": "5", "shape": "C1-S2-C4-C5 -87°; S2-C4-C5-C6 -157°; C4-C5-C6-O7 -54°; C5-C6-O7-H22 -176°; C4-C5-C8-C9 64°", "energy_above_the_lowest_ev": 0.137}